Calculated positions (Å), a relaxed molecule. Atoms in the order of the SMILES, hydrogens last

16
C5H8BrNO
C 2.487 0.047 0.045
C 1.637 -0.593 0.843
C 0.146 -0.464 0.779
N -0.448 -1.759 0.648
O -0.167 0.437 -0.298
C -1.423 0.920 -0.278
C -1.995 1.515 -1.323
Br -1.122 1.713 -2.969
H 2.137 0.727 -0.717
H 3.551 -0.107 0.146
H 1.988 -1.280 1.600
H -0.233 -0.016 1.703
H -0.140 -2.204 -0.206
H -1.457 -1.711 0.639
H -1.973 0.839 0.655
H -2.985 1.932 -1.266

Bonds of each atom but hydrogen, with their lengths:
C1: C2 1.330, H9 1.080, H10 1.080
C2: C1 1.330, C3 1.498, H11 1.081
C3: C2 1.498, N4 1.431, O5 1.439, H12 1.095
N4: C3 1.431, H13 1.011, H14 1.010
O5: C3 1.439, C6 1.346
C6: O5 1.346, C7 1.332, H15 1.086
C7: C6 1.332, Br8 1.874, H16 1.076
Br8: C7 1.874

Double bonds: C1=C2, C6=C7

SMILES: C=C[C@H](N)O/C=C\Br